# Computed bond lengths and angles (isolated molecules, atoms numbered as in the SMILES, hydrogens last)

## O=C(C[N+](=O)[O-])O/N=C\O

bond: length (Å)
O1=C2: 1.193
C2-C3: 1.512
C3-N4: 1.493
N4=O5: 1.220
N4-O6: 1.216
C2-O7: 1.359
O7-N8: 1.428
N8=C9: 1.278
C9-O10: 1.326

angle: value (degrees)
O1-C2-C3: 123.7
O1-C2-O7: 119.0
C3-C2-O7: 117.3
C2-C3-N4: 111.6
C3-N4-O5: 117.1
C3-N4-O6: 116.7
O5-N4-O6: 126.2
C2-O7-N8: 113.2
O7-N8-C9: 107.6
N8-C9-O10: 127.5

## C#CC[C@](O)(OC)B(O)O

bond: length (Å)
C1#C2: 1.206
C2-C3: 1.461
C3-C4: 1.534
C4-O5: 1.417
C4-O6: 1.409
O6-C7: 1.416
C4-B8: 1.605
B8-O9: 1.354
B8-O10: 1.356

angle: value (degrees)
C1-C2-C3: 176.0
C2-C3-C4: 111.1
C3-C4-O5: 110.7
C3-C4-O6: 105.1
C3-C4-B8: 111.1
O5-C4-O6: 111.0
O5-C4-B8: 105.5
O6-C4-B8: 113.5
C4-O6-C7: 113.6
C4-B8-O9: 120.7
C4-B8-O10: 118.3
O9-B8-O10: 121.0